A relaxed molecule, computed positions (Å). Atoms in the order of the SMILES, hydrogens last

C=C(C)CC(O)(O)[C@@H]1CO1:

atom x y z
C1 1.750 -1.498 -1.481
C2 1.539 -0.467 -0.657
C3 2.542 -0.052 0.377
C4 0.254 0.316 -0.725
C5 -0.808 -0.217 0.239
O6 -1.087 -1.571 -0.003
O7 -0.343 -0.018 1.546
C8 -2.129 0.494 0.040
C9 -2.384 1.781 0.676
O10 -2.945 0.570 1.208
H11 2.658 -2.083 -1.426
H12 1.026 -1.769 -2.238
H13 2.874 0.971 0.187
H14 2.096 -0.066 1.369
H15 3.412 -0.703 0.362
H16 0.431 1.365 -0.486
H17 -0.164 0.256 -1.730
H18 -0.241 -2.032 -0.039
H19 -1.101 -0.181 2.122
H20 -2.659 0.226 -0.865
H21 -3.106 2.455 0.236
H22 -1.610 2.222 1.288

Double bond: C1=C2

Angles: C1–C2–C3 122°, C1–C2–C4 121°, C3–C2–C4 117°, C2–C4–C5 112°, C4–C5–O6 111°, C4–C5–O7 108°, C4–C5–C8 111°, O6–C5–O7 111°, O6–C5–C8 105°, O7–C5–C8 110°, C5–C8–C9 121°, C5–C8–O10 115°, C9–C8–O10 60°, C8–C9–O10 59°, C8–O10–C9 61°